# Geometry of c1cnc2c(c1)COCC2, C8H9NO, calculated (isolated molecules, Å, at the energy minimum)

19
c1cnc2c(c1)COCC2 C8H9NO
H -0.672 -3.178 1.712
H -0.944 -0.544 -2.278
H -1.251 1.853 -2.522
C 1.242 -0.417 1.432
C -1.232 0.011 -1.383
H -1.356 2.078 -0.768
O 0.508 1.668 -1.551
H 2.115 1.470 -0.360
C 0.796 -1.623 1.948
C 1.031 1.446 -0.262
C -0.898 1.479 -1.564
H 2.092 0.091 1.871
H 1.279 -2.086 2.795
N -0.936 -1.722 0.290
H -2.303 -0.135 -1.240
C -0.295 -2.235 1.340
C -0.500 -0.555 -0.200
H 0.734 2.267 0.406
C 0.591 0.133 0.334

Rotational constants (GHz): 2.945, 1.182, 0.870